Calculated conformers (gas phase, atoms numbered as in the SMILES, hydrogens last, ±0.4 kJ/mol):

Nc1ccc(CC(=S)CC(=O)O)cc1

conformer: shape | ΔE (kJ/mol)
- 1: H15-N1-C2-C3 -27°; C4-C5-C6-C7 -71°; C5-C6-C7-S8 128°; C6-C7-C9-C10 -59°; C7-C9-C10-O11 3° | 0.0
- 2: H15-N1-C2-C3 157°; C4-C5-C6-C7 -72°; C5-C6-C7-S8 129°; C6-C7-C9-C10 -59°; C7-C9-C10-O11 3° | 0.3
- 3: H15-N1-C2-C3 -28°; C4-C5-C6-C7 69°; C5-C6-C7-S8 -119°; C6-C7-C9-C10 66°; C7-C9-C10-O11 -11° | 0.8

Nc1ccc(CC(=S)CCl)cc1

- 1: H13-N1-C2-C3 -157°; C4-C5-C6-C7 -105°; C5-C6-C7-S8 -113°; C6-C7-C9-Cl10 57° | 0.0
- 2: H13-N1-C2-C3 157°; C4-C5-C6-C7 -76°; C5-C6-C7-S8 116°; C6-C7-C9-Cl10 -59° | 0.2
- 3: H13-N1-C2-C3 -156°; C4-C5-C6-C7 79°; C5-C6-C7-S8 47°; C6-C7-C9-Cl10 62° | 11.1
- 4: H13-N1-C2-C3 28°; C4-C5-C6-C7 -71°; C5-C6-C7-S8 78°; C6-C7-C9-Cl10 51° | 11.2
- 5: H13-N1-C2-C3 156°; C4-C5-C6-C7 -103°; C5-C6-C7-S8 -122°; C6-C7-C9-Cl10 -95° | 12.9

Nc1ccc(CC(=S)OC(F)(F)F)cc1

- 1: H16-N1-C2-C3 27°; C4-C5-C6-C7 -96°; C5-C6-C7-S8 -105°; C6-C7-O9-C10 -175°; C7-O9-C10-F11 -63° | 0.0
- 2: H16-N1-C2-C3 -27°; C4-C5-C6-C7 -82°; C5-C6-C7-S8 105°; C6-C7-O9-C10 174°; C7-O9-C10-F11 -178° | 0.4

Nc1ccc(CC(=S)S)cc1

- 1: H12-N1-C2-C3 -156°; C4-C5-C6-C7 81°; C5-C6-C7-S8 -94°; C6-C7-S9-H18 -177° | 0.0
- 2: H12-N1-C2-C3 158°; C4-C5-C6-C7 64°; C5-C6-C7-S8 -129°; C6-C7-S9-H18 -8° | 0.2
- 3: H12-N1-C2-C3 -157°; C4-C5-C6-C7 64°; C5-C6-C7-S8 -127°; C6-C7-S9-H18 -8° | 0.2
- 4: H12-N1-C2-C3 -26°; C4-C5-C6-C7 -98°; C5-C6-C7-S8 -92°; C6-C7-S9-H18 -176° | 0.3

Nc1ccc(CC(=S)c2ccc(F)cc2)cc1

- 1: H18-N1-C2-C3 -26°; C4-C5-C6-C7 47°; C5-C6-C7-S8 -109°; C6-C7-C9-C10 -176° | 0.0
- 2: H18-N1-C2-C3 -156°; C4-C5-C6-C7 45°; C5-C6-C7-S8 -113°; C6-C7-C9-C10 -171° | 0.1
- 3: H18-N1-C2-C3 27°; C4-C5-C6-C7 -115°; C5-C6-C7-S8 -107°; C6-C7-C9-C10 22° | 1.1
- 4: H18-N1-C2-C3 -27°; C4-C5-C6-C7 -108°; C5-C6-C7-S8 -106°; C6-C7-C9-C10 -152° | 1.8
- 5: H18-N1-C2-C3 26°; C4-C5-C6-C7 77°; C5-C6-C7-S8 -104°; C6-C7-C9-C10 32° | 2.2

Nc1ccc(CC(=S)c2ccc(N)cc2)cc1

- 1: H18-N1-C2-C3 155°; C4-C5-C6-C7 47°; C5-C6-C7-S8 -107°; C6-C7-C9-C10 -180°; C11-C12-N13-H26 159° | 0.0
- 2: H18-N1-C2-C3 -157°; C4-C5-C6-C7 -139°; C5-C6-C7-S8 -107°; C6-C7-C9-C10 178°; C11-C12-N13-H26 -23° | 0.3
- 3: H18-N1-C2-C3 -27°; C4-C5-C6-C7 -136°; C5-C6-C7-S8 -105°; C6-C7-C9-C10 176°; C11-C12-N13-H26 -24° | 0.3
- 4: H18-N1-C2-C3 155°; C4-C5-C6-C7 -135°; C5-C6-C7-S8 -106°; C6-C7-C9-C10 0°; C11-C12-N13-H26 159° | 0.4